Vibrations (computed, gas phase, harmonic)

**CP(C)COCBr, C4H10BrOP**

Frequencies (harmonic, cm-1): 24, 71, 125, 151, 184, 197, 252, 256, 296, 344, 445, 597, 683, 730, 764, 787, 843, 911, 940, 947, 974, 1002, 1156, 1257, 1275, 1313, 1316, 1328, 1355, 1465, 1472, 1473, 1483, 1484, 1501, 3005, 3036, 3038, 3063, 3073, 3126, 3127, 3131, 3133, 3187
Zero-point energy: 361 kJ/mol
Entropy at 298.15 K (vibrations below 60 cm^-1 counted as 60): 417.9 J/(mol K)
Rotational constants (GHz): 3.595, 0.525, 0.497

**CP(C)COCC=O, C5H11O2P**

Frequencies (harmonic, cm-1): 44, 59, 88, 97, 136, 186, 194, 210, 257, 262, 350, 400, 562, 682, 730, 750, 759, 789, 843, 916, 948, 972, 1024, 1091, 1111, 1160, 1246, 1265, 1315, 1318, 1332, 1370, 1418, 1465, 1472, 1473, 1480, 1484, 1500, 1791, 2953, 2981, 2993, 3023, 3035, 3036, 3038, 3125, 3126, 3132, 3133
Zero-point energy: 407 kJ/mol
Entropy at 298.15 K (vibrations below 60 cm^-1 counted as 60): 435.3 J/(mol K)
Rotational constants (GHz): 3.833, 0.676, 0.670

**CP(C)COCCF, C5H12FOP**

Frequencies (harmonic, cm-1): 38, 51, 101, 134, 170, 185, 197, 234, 256, 275, 327, 410, 520, 682, 730, 760, 788, 844, 883, 907, 928, 949, 973, 1072, 1107, 1149, 1167, 1257, 1270, 1309, 1314, 1323, 1338, 1409, 1449, 1464, 1473, 1474, 1484, 1486, 1505, 1508, 2974, 2983, 3018, 3031, 3036, 3038, 3065, 3123, 3124, 3126, 3132, 3134
Zero-point energy: 441 kJ/mol
Entropy at 298.15 K (vibrations below 60 cm^-1 counted as 60): 430.0 J/(mol K)
Rotational constants (GHz): 3.064, 0.755, 0.713